**Calculated effects of one substituent (gas phase, 298.15 K, machine-learned potential, ±2 kJ/mol)**

Bond dissociation enthalpy:

substituent: molecule, product, bond dissociation enthalpy (kJ/mol)
- hydroxymethyl: CC(CO)NC(=O)c1ccccc1, CC(CO)NC(=O)c1[c]cccc1 + [H], 462.2
- isopropyl: CC(C)C(C)NC(=O)c1ccccc1, CC(C)C(C)NC(=O)c1[c]cccc1 + [H], 462.3
- chloro: CC(Cl)NC(=O)c1ccccc1, CC(Cl)NC(=O)c1[c]cccc1 + [H], 462.5
- bromo: CC(Br)NC(=O)c1ccccc1, CC(Br)NC(=O)c1[c]cccc1 + [H], 462.5
- ethyl: CCC(C)NC(=O)c1ccccc1, CCC(C)NC(=O)c1[c]cccc1 + [H], 462.6
- fluoro: CC(F)NC(=O)c1ccccc1, CC(F)NC(=O)c1[c]cccc1 + [H], 462.6
- methoxy: COC(C)NC(=O)c1ccccc1, COC(C)NC(=O)c1[c]cccc1 + [H], 462.6
- methylthio: CSC(C)NC(=O)c1ccccc1, CSC(C)NC(=O)c1[c]cccc1 + [H], 462.6
- dimethylamino: CC(NC(=O)c1ccccc1)N(C)C, CC(NC(=O)c1[c]cccc1)N(C)C + [H], 462.7
- H: CCNC(=O)c1ccccc1, CCNC(=O)c1[c]cccc1 + [H], 462.8
- methyl: CC(C)NC(=O)c1ccccc1, CC(C)NC(=O)c1[c]cccc1 + [H], 462.8
- cyclopropyl: CC(NC(=O)c1ccccc1)C1CC1, CC(NC(=O)c1[c]cccc1)C1CC1 + [H], 463.0
- amino: CC(N)NC(=O)c1ccccc1, CC(N)NC(=O)c1[c]cccc1 + [H], 463.1
- vinyl: C=CC(C)NC(=O)c1ccccc1, C=CC(C)NC(=O)c1[c]cccc1 + [H], 463.3
- ethynyl: C#CC(C)NC(=O)c1ccccc1, C#CC(C)NC(=O)c1[c]cccc1 + [H], 463.5
- trifluoromethyl: CC(NC(=O)c1ccccc1)C(F)(F)F, CC(NC(=O)c1[c]cccc1)C(F)(F)F + [H], 463.6
- benzyl: CC(Cc1ccccc1)NC(=O)c1ccccc1, CC(Cc1ccccc1)NC(=O)c1[c]cccc1 + [H], 463.7
- carbamoyl: CC(NC(=O)c1ccccc1)C(N)=O, CC(NC(=O)c1[c]cccc1)C(N)=O + [H], 463.8
- mercapto: CC(S)NC(=O)c1ccccc1, CC(S)NC(=O)c1[c]cccc1 + [H], 464.2
- cyano: CC(C#N)NC(=O)c1ccccc1, CC(C#N)NC(=O)c1[c]cccc1 + [H], 464.2
- methylsulfonyl: CC(NC(=O)c1ccccc1)S(C)(=O)=O, CC(NC(=O)c1[c]cccc1)S(C)(=O)=O + [H], 464.2
- methoxycarbonyl: COC(=O)C(C)NC(=O)c1ccccc1, COC(=O)C(C)NC(=O)c1[c]cccc1 + [H], 464.5
- tert-butyl: CC(NC(=O)c1ccccc1)C(C)(C)C, CC(NC(=O)c1[c]cccc1)C(C)(C)C + [H], 464.6
- aminomethyl: CC(CN)NC(=O)c1ccccc1, CC(CN)NC(=O)c1[c]cccc1 + [H], 464.6
- nitro: CC(NC(=O)c1ccccc1)[N+](=O)[O-], CC(NC(=O)c1[c]cccc1)[N+](=O)[O-] + [H], 464.7
- phenyl: CC(NC(=O)c1ccccc1)c1ccccc1, CC(NC(=O)c1[c]cccc1)c1ccccc1 + [H], 464.8
- hydroxy: CC(O)NC(=O)c1ccccc1, CC(O)NC(=O)c1[c]cccc1 + [H], 464.9
- carboxy: CC(NC(=O)c1ccccc1)C(=O)O, CC(NC(=O)c1[c]cccc1)C(=O)O + [H], 465.0
- formyl: CC(C=O)NC(=O)c1ccccc1, CC(C=O)NC(=O)c1[c]cccc1 + [H], 465.2
- acetoxy: CC(=O)OC(C)NC(=O)c1ccccc1, CC(=O)OC(C)NC(=O)c1[c]cccc1 + [H], 465.4
- acetyl: CC(=O)C(C)NC(=O)c1ccccc1, CC(=O)C(C)NC(=O)c1[c]cccc1 + [H], 465.4
- acetamido: CC(=O)NC(C)NC(=O)c1ccccc1, CC(=O)NC(C)NC(=O)c1[c]cccc1 + [H], 465.5

- chloromethyl: C=CC(OC(=O)CCCl)S(C)(=O)=O, [CH]=CC(OC(=O)CCCl)S(C)(=O)=O + [H], 469.0
- carboxy: C=CC(OC(=O)CC(=O)O)S(C)(=O)=O, [CH]=CC(OC(=O)CC(=O)O)S(C)(=O)=O + [H], 469.1
- formyl: C=CC(OC(=O)CC=O)S(C)(=O)=O, [CH]=CC(OC(=O)CC=O)S(C)(=O)=O + [H], 469.2
- H: C=CC(OC(C)=O)S(C)(=O)=O, [CH]=CC(OC(C)=O)S(C)(=O)=O + [H], 470.9
- 2-thienyl: C=CC(OC(=O)Cc1cccs1)S(C)(=O)=O, [CH]=CC(OC(=O)Cc1cccs1)S(C)(=O)=O + [H], 470.9
- silyl: C=CC(OC(=O)C[SiH3])S(C)(=O)=O, [CH]=CC(OC(=O)C[SiH3])S(C)(=O)=O + [H], 471.1

Deprotonation enthalpy:

substituent: molecule, product, deprotonation enthalpy (kJ/mol)
- 4-cyanophenyl: N#Cc1ccc(C(N)CCl)cc1, N#Cc1ccc(C([NH-])CCl)cc1, 1545.4
- 2-hydroxyethyl: NC(CCl)CCO, [NH-]C(CCl)CCO, 1558.7
- hydroxy: NC(O)CCl, [NH-]C(O)CCl, 1573.2
- propargyl: C#CCC(N)CCl, C#CCC([NH-])CCl, 1589.4
- dimethylamino: CN(C)C(N)CCl, CN(C)C([NH-])CCl, 1591.9
- allyl: C=CCC(N)CCl, C=CCC([NH-])CCl, 1595.0
- methoxymethyl: COCC(N)CCl, COCC([NH-])CCl, 1596.5
- amino: NC(N)CCl, [NH-]C(N)CCl, 1597.7
- H: NCCCl, [NH-]CCCl, 1611.9